Calculated bond strengths (isolated molecules, 298.15 K, ±2 kJ/mol)

**CC(C)c1nnnn1C**

bond	radicals formed	bond dissociation enthalpy (kJ/mol)
C-C	C[CH]C + Cn1[c]nnn1	472
C-H	[CH2]C(C)c1nnnn1C + [H]	428
C-H	[CH2]n1nnnc1C(C)C + [H]	407
C-N	CC(C)C1=NN=N[N]1 + [CH3]	396
C-H	C[C](C)c1nnnn1C + [H]	375
C-C	[CH3] + C[CH]c1nnnn1C	330

**CC(C)(C)CC(=O)Nc1cccc(Cl)c1**

bond	radicals formed	bond dissociation enthalpy (kJ/mol)
C-H	CC(C)(C)CC(=O)Nc1cc[c]c(Cl)c1 + [H]	482
C-H	CC(C)(C)CC(=O)Nc1[c]c(Cl)ccc1 + [H]	480
C-H	CC(C)(C)CC(=O)Nc1[c]ccc(Cl)c1 + [H]	476
C-H	CC(C)(C)CC(=O)Nc1c[c]cc(Cl)c1 + [H]	472
C-N	CC(C)(C)CC([NH])=O + Clc1c[c]ccc1	461
C-H	[CH2]C(C)(C)CC(=O)Nc1cccc(Cl)c1 + [H]	428
N-H	CC(C)(C)CC(=O)[N]c1cccc(Cl)c1 + [H]	408
C-Cl	CC(C)(C)CC(=O)Nc1c[c]ccc1 + [Cl]	405
C-H	CC(C)(C)[CH]C(=O)Nc1cccc(Cl)c1 + [H]	396
C-C	[CH2]C(C)(C)C + O=[C]Nc1cccc(Cl)c1	369
C-C	[CH3] + C[C](C)CC(=O)Nc1cccc(Cl)c1	363
C-N	CC(C)(C)C[C]=O + [NH]c1cccc(Cl)c1	349
C-C	C[C](C)C + [CH2]C(=O)Nc1cccc(Cl)c1	347